Geometry, computed (isolated molecules, Å, at the energy minimum):

16
C7H7NO
C 0.307 -0.478 0.338
H -2.549 -1.803 1.728
H -0.086 -2.236 1.440
N 0.058 0.863 0.070
O 1.737 0.164 -1.220
H -2.372 -0.286 0.840
C -0.497 -1.231 1.340
H -0.389 -0.741 2.309
C 0.923 1.178 -0.843
C -1.973 -1.291 0.959
H -2.108 -1.823 0.018
C 1.267 3.505 -2.003
H 1.846 -1.817 -0.588
C 1.325 -0.888 -0.453
H 1.404 4.450 -2.467
C 1.107 2.437 -1.469
SMILES: C#Cc1nc(CC)co1

14
C3H8BrNO
O 0.687 1.550 -0.679
C -0.383 0.659 -0.438
Br -1.771 -1.703 -1.346
H -1.311 1.203 -0.617
H -0.467 1.068 1.639
H 1.432 1.176 -0.188
C -0.339 0.189 1.009
C -0.266 -0.471 -1.448
H 1.224 -0.289 2.254
H -1.162 -0.498 1.211
H 0.631 -1.061 -1.283
H -0.263 -0.077 -2.458
H 1.003 -1.367 1.065
N 0.985 -0.379 1.278
SMILES: NC[C@@H](O)CBr

24
C10H10F3N
C -0.135 -0.537 -0.042
H -3.104 -1.576 1.227
H 0.462 -0.643 -0.935
C -2.151 -1.069 1.171
H 2.387 0.088 -0.726
C 2.007 2.154 -1.022
H -1.873 -2.598 -3.113
N 1.576 0.842 1.037
H 1.671 1.578 1.715
H 3.425 1.176 0.177
C -1.708 -0.282 2.229
H -0.613 -1.329 -2.665
H -0.141 0.965 2.993
F 0.782 2.028 -1.532
C -1.371 -1.190 0.022
C 0.318 0.236 1.022
C -1.425 -1.973 -2.355
C -0.488 0.366 2.161
F 2.040 3.312 -0.349
C 2.395 0.994 -0.125
C -1.880 -1.991 -1.099
H -2.318 -0.174 3.115
F 2.864 2.259 -2.045
H -2.720 -2.634 -0.861
SMILES: C=Cc1cccc(NCC(F)(F)F)c1

29
C12H15NS
H 4.402 2.411 1.268
H -4.012 -0.536 1.180
C -3.640 -0.713 0.179
H -0.612 -1.483 1.138
C 0.786 0.702 0.533
C 3.745 1.169 -0.302
H -5.599 -0.788 -0.693
C -1.803 -1.026 -1.333
H -2.319 -1.353 -3.386
H 2.973 0.827 2.261
H -0.737 -1.086 -1.515
H 3.440 -0.724 2.404
C 3.426 -0.057 0.498
C -4.065 -1.087 -2.163
H 4.060 -0.879 0.163
S 1.741 -0.676 0.024
C -2.267 -0.797 -0.036
C -0.481 0.631 0.959
H -1.838 -0.598 2.043
N 3.626 0.137 1.908
H 1.274 1.664 0.428
C -2.694 -1.173 -2.388
H -0.987 1.566 1.172
H -4.758 -1.200 -2.985
H 3.566 1.080 -1.366
C -4.536 -0.856 -0.877
C 4.198 2.311 0.212
H 4.398 3.159 -0.427
C -1.287 -0.625 1.102
SMILES: C=C[C@@H](N)S/C=C\Cc1ccccc1

27
C9H14O2S2
H -3.006 0.104 1.601
O -0.327 1.751 1.793
H 2.868 -3.707 0.074
S 0.712 -2.689 0.036
S 1.115 0.273 -1.333
H -0.994 1.468 -3.044
C -0.156 3.378 -2.819
C 1.511 -1.331 0.849
H 1.886 0.730 0.928
C -1.308 1.121 -0.286
H 0.411 2.406 -0.461
C 1.550 -0.103 0.322
C -1.116 1.030 1.219
H -2.134 1.826 -0.432
H -1.905 0.177 3.007
H 1.532 -4.889 0.185
O -0.517 -2.947 0.835
C -1.970 0.028 1.934
C 1.908 -3.931 0.536
H 1.982 -3.932 1.622
H 0.389 4.069 -2.190
H -1.639 0.160 -0.682
H -0.451 3.719 -3.801
C -0.451 2.150 -2.398
C -0.084 1.630 -1.043
H 1.815 -1.515 1.874
H -1.620 -0.975 1.673
SMILES: C=C[C@@H](CC(C)=O)S/C=C\[S@@](C)=O

19
C5H10O3Si
H -2.828 -2.931 -1.089
O -0.237 -1.193 -0.623
O 0.544 0.810 -0.751
H -0.455 4.483 1.371
Si -1.499 -3.549 -0.938
H -1.625 -4.833 -0.222
H 1.539 2.536 -1.032
H 0.591 -2.881 0.261
C 0.478 -0.269 0.023
H -0.896 -3.774 -2.263
H -0.820 -2.237 1.077
H 0.149 2.130 1.692
C -0.390 -2.434 0.095
C 0.456 2.670 0.805
C 0.124 3.947 0.633
O 0.972 -0.398 1.112
H 2.185 1.520 0.281
C 1.281 1.913 -0.180
H 0.430 4.491 -0.251
SMILES: C=CCOC(=O)OC[SiH3]